Calculated positions (Å), a relaxed molecule. Atoms in the order of the SMILES, hydrogens last

atom x y z
N1 -3.081 2.110 2.568
C2 -2.000 1.370 2.086
C3 -2.208 0.204 1.346
C4 -1.134 -0.499 0.818
C5 0.173 -0.059 1.016
C6 1.346 -0.812 0.430
O7 2.432 -0.902 1.352
C8 1.901 -0.061 -0.741
C9 1.621 -0.231 -2.042
C10 0.682 -1.228 -2.581
O11 -0.098 -1.876 -1.909
C12 0.663 -1.402 -4.091
Cl13 2.298 -1.672 -4.744
C14 0.379 1.106 1.756
C15 -0.689 1.813 2.285
H16 -3.921 1.574 2.704
H17 -2.871 2.673 3.375
H18 -3.218 -0.151 1.183
H19 -1.309 -1.396 0.240
H20 1.016 -1.803 0.122
H21 2.084 -1.265 2.170
H22 2.612 0.710 -0.463
H23 2.129 0.390 -2.767
H24 0.048 -2.258 -4.341
H25 0.272 -0.503 -4.562
H26 1.389 1.454 1.930
H27 -0.513 2.715 2.857

SMILES: Nc1ccc([C@H](O)/C=C\C(=O)CCl)cc1